## Geometry, computed (gas phase, Å, at the energy minimum)

20
C5H12NOP
H 0.426 -1.479 -1.998
H 0.312 -1.934 2.087
H -1.719 3.016 1.106
H -1.518 1.739 2.304
H 0.962 -3.176 -1.958
C 1.138 -2.182 -1.556
H -0.875 -0.773 0.296
C 0.007 -0.270 0.682
H 2.153 -1.859 -1.783
H -0.440 2.716 -1.534
H -1.208 1.116 -1.515
O 0.947 -2.287 -0.160
P 0.114 1.540 0.517
H 0.530 1.278 -1.856
C 0.731 -0.995 1.757
C -1.527 1.951 1.236
H 1.327 -0.448 2.472
H -2.334 1.387 0.768
C -0.300 1.669 -1.268
N 1.274 -1.007 0.404
SMILES: CO[N@]1C[C@H]1P(C)C

20
C5H12NOP
C -0.344 0.816 -1.748
N 0.808 -1.388 0.883
H 3.159 -0.898 1.675
H -1.085 0.100 -2.106
H -0.665 -2.799 0.206
C -2.254 1.376 0.205
H -1.099 -0.738 1.601
H -2.536 1.433 1.256
C -0.469 -0.636 0.724
H -0.516 1.776 -2.236
O 1.824 -0.728 0.106
H 0.653 0.471 -2.012
H -2.843 0.598 -0.282
C -0.200 -1.863 -0.065
H 0.063 -1.745 -1.107
H 3.495 0.335 0.427
H -2.488 2.336 -0.254
C 2.722 -0.137 1.029
P -0.443 1.075 0.064
H 2.218 0.617 1.634
SMILES: CO[N@]1C[C@@H]1P(C)C